**Deprotonation enthalpies (calculated, isolated molecules, 298.15 K, from a machine-learned potential, ±0.02 eV)**

CC(=O)Oc1ncc(CO)cn1

| ion formed | atom | deprotonation enthalpy (eV) |
| --- | --- | --- |
| CC(=O)Oc1ncc(C[O-])cn1 | O | 15.491 |
| [CH2-]C(=O)Oc1ncc(CO)cn1 | C | 15.556 |

CC(=O)Oc1ncc(Cc2ccccc2)cn1

| ion formed | atom | deprotonation enthalpy (eV) |
| --- | --- | --- |
| [CH2-]C(=O)Oc1ncc(Cc2ccccc2)cn1 | C | 15.668 |

CC(=O)Oc1ncc(F)cn1

| ion formed | atom | deprotonation enthalpy (eV) |
| --- | --- | --- |
| [CH2-]C(=O)Oc1ncc(F)cn1 | C | 15.582 |